Computed reaction thermochemistry (isolated molecules, 298.15 K, machine-learned potential, ±0.7 kcal/mol)

{"reaction": "CSc1cnccc1Cl + ClCl → ClCSc1cnccc1Cl + Cl", "type": "chlorination of a saturated carbon", "delta_h_kcal_per_mol": -26.8, "gibbs_energy_of_reaction_kcal_per_mol": -26.0}
{"reaction": "CSc1cnccc1F + O[N+](=O)[O-] → CSc1cncc([N+](=O)[O-])c1F + O", "type": "nitration of the aromatic ring with nitric acid", "delta_h_kcal_per_mol": -21.1, "gibbs_energy_of_reaction_kcal_per_mol": -19.9}